Computed reaction thermochemistry (gas phase, 298.15 K, machine-learned potential, ±0.7 kcal/mol):

reaction	type	ΔH (kcal/mol)
CNc1nc([Si](C)(C)COC)cc2cc(C(=O)O)ccc12 + nitric acid (O[N+](=O)[O-]) ⇌ CNc1nc([Si](C)(C)COC)cc2c([N+](=O)[O-])c(C(=O)O)ccc12 + water (O)	nitration of the aromatic ring with nitric acid	-19.8
CNc1nc([Si](C)(C)COC)cc2cc(C(=O)O)ccc12 + chlorine (ClCl) ⇌ CNc1nc([Si](C)(C)COC)c(Cl)c2cc(C(=O)O)ccc12 + hydrogen chloride (Cl)	chlorination of the aromatic ring	-28.0
CNc1nc([Si](C)(C)COC)cc2cc(C(=O)O)ccc12 + nitric acid (O[N+](=O)[O-]) ⇌ CNc1nc([Si](C)(C)COC)cc2cc(C(=O)O)cc([N+](=O)[O-])c12 + water (O)	nitration of the aromatic ring with nitric acid	-23.0
CNc1nc([Si](C)(C)COC)cc2cc(C(=O)O)ccc12 + methane (C) ⇌ CNc1nc([Si](C)(C)COC)cc2cc(C)ccc12 + formic acid (O=CO)	exchange of groups with methane	9.1
C=Cc1cccc(NCC#N)c1 + methane (C) ⇌ hydrogen cyanide (C#N) + C=Cc1cccc(NCC)c1	exchange of groups with methane	5.9
C=Cc1cccc(NCC#N)c1 + hydrogen bromide (Br) ⇌ N#CCNc1cccc(CCBr)c1	addition of hydrogen bromide to the C=C bond	-15.4
C=Cc1cccc(NCC#N)c1 + methane (C) ⇌ ethylene (C=C) + Cc1cccc(NCC#N)c1	exchange of groups with methane	6.9
C=Cc1cccc(NCC#N)c1 + chlorine (ClCl) ⇌ C=Cc1ccc(Cl)c(NCC#N)c1 + hydrogen chloride (Cl)	chlorination of the aromatic ring	-30.3
c1ncc2ncoc2n1 + chlorine (ClCl) ⇌ Clc1nc2cncnc2o1 + hydrogen chloride (Cl)	chlorination of the aromatic ring	-25.8
c1ncc2ncoc2n1 + nitric acid (O[N+](=O)[O-]) ⇌ O=[N+]([O-])c1nc2cncnc2o1 + water (O)	nitration of the aromatic ring with nitric acid	-16.4
c1ncc2ncoc2n1 + nitric acid (O[N+](=O)[O-]) ⇌ O=[N+]([O-])c1ncc2ncoc2n1 + water (O)	nitration of the aromatic ring with nitric acid	-22.9
c1ncc2ncoc2n1 + chlorine (ClCl) ⇌ Clc1ncnc2ocnc12 + hydrogen chloride (Cl)	chlorination of the aromatic ring	-29.4
CSCC(=N)C(C)=O + chlorine (ClCl) ⇌ CSC(Cl)C(=N)C(C)=O + hydrogen chloride (Cl)	chlorination of a saturated carbon	-27.2
CSCC(=N)C(C)=O + chlorine (ClCl) ⇌ CSCC(=N)C(=O)CCl + hydrogen chloride (Cl)	chlorination of a saturated carbon	-24.1
CSCC(=N)C(C)=O + hydrogen cyanide (C#N) ⇌ CSCC(=N)C(C)(O)C#N	addition of hydrogen cyanide to the carbonyl group	-11.6
CSCC(=N)C(C)=O + hydroxylamine (NO) ⇌ CSCC(=N)C(C)=NO + water (O)	oxime formation	-10.6